**Isomers, calculated (isolated molecules, 298.15 K, machine-learned potential, ±0.3 kcal/mol)**

C6H4N6O

isomer: ΔH relative to the lowest isomer listed (kcal/mol)
C(=N/c1ccnnc1)/c1nnno1: 3.1
C(=N\c1ccnnc1)/c1nnno1: 0.0

C11H14F3N3O

C[C@@H]1c2nc(N)ccc2[C@](C)(C(F)(F)F)[C@H]1NO: 0.6
C[C@@H]1c2nc(N)ccc2[C@@](C)(C(F)(F)F)[C@H]1NO: 0.0
C[C@@H]1c2nc(N)ccc2[C@@](C)(C(F)(F)F)[C@@H]1NO: 1.8
C[C@@H]1c2nc(N)ccc2[C@](C)(C(F)(F)F)[C@@H]1NO: 3.1

C3H8OSSi

O[C@@H](S)/C=C/[SiH3]: 0.0
C[S@@](=O)/C=C/[SiH3]: 15.1